## Bond lengths and angles (computed, gas phase, atoms numbered as in the SMILES, hydrogens last)

### COC(=O)C[C@H](CO)c1ccc(OC)cc1

| bond | length (Å) |
| --- | --- |
| C1-O2 | 1.434 |
| O2-C3 | 1.337 |
| C3=O4 | 1.212 |
| C3-C5 | 1.502 |
| C5-C6 | 1.543 |
| C6-C7 | 1.536 |
| C7-O8 | 1.416 |
| C6-C9 | 1.510 |
| C9:C10 | 1.397 |
| C10:C11 | 1.385 |
| C11:C12 | 1.395 |
| C12-O13 | 1.361 |
| O13-C14 | 1.414 |
| C12:C15 | 1.392 |
| C15:C16 | 1.394 |
| C16:C9 | 1.392 |
| C1-H17 | 1.086 |
| C1-H18 | 1.083 |
| C1-H19 | 1.086 |
| C5-H20 | 1.087 |
| C5-H21 | 1.089 |
| C6-H22 | 1.094 |
| C7-H23 | 1.093 |
| C7-H24 | 1.089 |
| O8-H25 | 0.965 |
| C10-H26 | 1.083 |
| C11-H27 | 1.081 |
| C14-H28 | 1.085 |
| C14-H29 | 1.091 |
| C14-H30 | 1.091 |
| C15-H31 | 1.079 |
| C16-H32 | 1.081 |

| angle | value (degrees) |
| --- | --- |
| C1-O2-C3 | 114.7 |
| O2-C3-O4 | 122.8 |
| O2-C3-C5 | 112.6 |
| O4-C3-C5 | 124.6 |
| C3-C5-C6 | 112.0 |
| C5-C6-C7 | 111.6 |
| C5-C6-C9 | 109.2 |
| C7-C6-C9 | 113.5 |
| C6-C7-O8 | 113.6 |
| C6-C9-C10 | 120.3 |
| C6-C9-C16 | 121.7 |
| C10-C9-C16 | 118.0 |
| C9-C10-C11 | 121.4 |
| C10-C11-C12 | 119.9 |

### CO[C@H](CN)CO

| bond | length (Å) |
| --- | --- |
| C1-O2 | 1.411 |
| O2-C3 | 1.426 |
| C3-C4 | 1.520 |
| C4-N5 | 1.458 |
| C3-C6 | 1.514 |
| C6-O7 | 1.415 |
| C1-H8 | 1.086 |
| C1-H9 | 1.093 |
| C1-H10 | 1.093 |
| C3-H11 | 1.097 |
| C4-H12 | 1.091 |
| C4-H13 | 1.096 |
| N5-H14 | 1.012 |
| N5-H15 | 1.010 |
| C6-H16 | 1.089 |
| C6-H17 | 1.091 |
| O7-H18 | 0.961 |

| angle | value (degrees) |
| --- | --- |
| C1-O2-C3 | 113.5 |
| O2-C3-C4 | 111.4 |
| O2-C3-C6 | 105.5 |
| C4-C3-C6 | 113.2 |
| C3-C4-N5 | 110.1 |
| C3-C6-O7 | 110.9 |

### CO[C@H](CO)CB(O)O

| bond | length (Å) |
| --- | --- |
| C1-O2 | 1.415 |
| O2-C3 | 1.422 |
| C3-C4 | 1.515 |
| C4-O5 | 1.410 |
| C3-C6 | 1.533 |
| C6-B7 | 1.582 |
| B7-O8 | 1.368 |
| B7-O9 | 1.361 |
| C1-H10 | 1.091 |
| C1-H11 | 1.094 |
| C1-H12 | 1.086 |
| C3-H13 | 1.097 |
| C4-H14 | 1.089 |
| C4-H15 | 1.096 |
| O5-H16 | 0.962 |
| C6-H17 | 1.094 |
| C6-H18 | 1.090 |
| O8-H19 | 0.956 |
| O9-H20 | 0.960 |

| angle | value (degrees) |
| --- | --- |
| C1-O2-C3 | 113.3 |
| O2-C3-C4 | 104.9 |
| O2-C3-C6 | 112.3 |
| C4-C3-C6 | 112.8 |
| C3-C4-O5 | 111.4 |
| C3-C6-B7 | 112.9 |
| C6-B7-O8 | 124.5 |
| C6-B7-O9 | 118.3 |
| O8-B7-O9 | 117.2 |

### CO[C@H](CO)CC(=O)O

| bond | length (Å) |
| --- | --- |
| C1-O2 | 1.415 |
| O2-C3 | 1.424 |
| C3-C4 | 1.518 |
| C4-O5 | 1.413 |
| C3-C6 | 1.512 |
| C6-C7 | 1.503 |
| C7=O8 | 1.203 |
| C7-O9 | 1.347 |
| C1-H10 | 1.092 |
| C1-H11 | 1.086 |
| C1-H12 | 1.093 |
| C3-H13 | 1.094 |
| C4-H14 | 1.095 |
| C4-H15 | 1.089 |
| O5-H16 | 0.962 |
| C6-H17 | 1.087 |
| C6-H18 | 1.092 |
| O9-H19 | 0.965 |

| angle | value (degrees) |
| --- | --- |
| C1-O2-C3 | 112.9 |
| O2-C3-C4 | 108.9 |
| O2-C3-C6 | 106.5 |
| C4-C3-C6 | 112.7 |
| C3-C4-O5 | 111.3 |
| C3-C6-C7 | 111.0 |
| C6-C7-O8 | 125.7 |
| C6-C7-O9 | 111.8 |
| O8-C7-O9 | 122.6 |